## Computed conformers (gas phase, atoms numbered as in the SMILES, hydrogens last, ±0.1 kcal/mol)

### CC(=O)N[C@@H](CC(C)C)C(=O)NCCl

conformer,shape,relative energy (kcal/mol)
1,C1-C2-N4-C5 179°; C2-N4-C5-C6 154°; N4-C5-C6-C7 -155°; C5-C6-C7-C8 69°; N4-C5-C10-O11 -99°; hydrogen bond N12-H···O3 1.99 Å,0.00
2,C1-C2-N4-C5 -179°; C2-N4-C5-C6 153°; N4-C5-C6-C7 -153°; C5-C6-C7-C8 -56°; N4-C5-C10-O11 -102°; hydrogen bond N12-H···O3 2.05 Å,1.07
3,C1-C2-N4-C5 -178°; C2-N4-C5-C6 -54°; N4-C5-C6-C7 -159°; C5-C6-C7-C8 170°; N4-C5-C10-O11 109°; hydrogen bond N12-H···O3 1.90 Å,2.09
4,C1-C2-N4-C5 178°; C2-N4-C5-C6 77°; N4-C5-C6-C7 76°; C5-C6-C7-C8 176°; N4-C5-C10-O11 -15°,2.17
5,C1-C2-N4-C5 -177°; C2-N4-C5-C6 117°; N4-C5-C6-C7 -60°; C5-C6-C7-C8 176°; N4-C5-C10-O11 -107°,2.56

### COc1ccc(/C=N/OC(=O)CC(C)=O)cc1

conformer,shape,relative energy (kcal/mol)
1,C1-O2-C3-C4 0°; C5-C6-C7-N8 -178°; C7-N8-O9-C10 -178°; N8-O9-C10-O11 -175°; O9-C10-C12-C13 -63°,0.00
2,C1-O2-C3-C4 1°; C5-C6-C7-N8 -3°; C7-N8-O9-C10 177°; N8-O9-C10-O11 175°; O9-C10-C12-C13 63°,0.01
3,C1-O2-C3-C4 -180°; C5-C6-C7-N8 0°; C7-N8-O9-C10 177°; N8-O9-C10-O11 -2°; O9-C10-C12-C13 170°,1.45

### COc1ccc(/C=N\OC(=O)CC(C)=O)cc1

conformer,shape,relative energy (kcal/mol)
1,C1-O2-C3-C4 0°; C5-C6-C7-N8 -178°; C7-N8-O9-C10 -175°; N8-O9-C10-O11 -178°; O9-C10-C12-C13 64°,0.00
2,C1-O2-C3-C4 179°; C5-C6-C7-N8 179°; C7-N8-O9-C10 -179°; N8-O9-C10-O11 176°; O9-C10-C12-C13 67°,0.06
3,C1-O2-C3-C4 -179°; C5-C6-C7-N8 167°; C7-N8-O9-C10 169°; N8-O9-C10-O11 -3°; O9-C10-C12-C13 79°,0.53
4,C1-O2-C3-C4 179°; C5-C6-C7-N8 -4°; C7-N8-O9-C10 178°; N8-O9-C10-O11 -1°; O9-C10-C12-C13 54°,0.79
5,C1-O2-C3-C4 -180°; C5-C6-C7-N8 -19°; C7-N8-O9-C10 -163°; N8-O9-C10-O11 5°; O9-C10-C12-C13 -38°,1.02